**Conformers of O=C(NCCO)NNc1ccccc1 (calculated, isolated molecules, atoms numbered as in the SMILES, hydrogens last, machine-learned potential, ±0.4 kJ/mol)**

conformer: shape | relative energy (kJ/mol)
1: O1-C2-N3-C4 14°; C2-N3-C4-C5 76°; N3-C4-C5-O6 60°; C4-C5-O6-H20 -83°; O1-C2-N7-N8 -156° | 0.0
2: O1-C2-N3-C4 6°; C2-N3-C4-C5 -85°; N3-C4-C5-O6 -60°; C4-C5-O6-H20 65°; O1-C2-N7-N8 -160° | 3.8
3: O1-C2-N3-C4 16°; C2-N3-C4-C5 86°; N3-C4-C5-O6 61°; C4-C5-O6-H20 -99°; O1-C2-N7-N8 -156° | 4.2
4: O1-C2-N3-C4 5°; C2-N3-C4-C5 124°; N3-C4-C5-O6 -62°; C4-C5-O6-H20 57°; O1-C2-N7-N8 -157° | 5.6
5: O1-C2-N3-C4 3°; C2-N3-C4-C5 73°; N3-C4-C5-O6 -79°; C4-C5-O6-H20 29°; O1-C2-N7-N8 162°; hydrogen bond O6-H···O1 1.89 Å | 6.5